Conformers of CO[C@@H]1C[C@@H]1C#C[C@@H]1C[C@H]2C[C@@H](F)[C@@H]([N+](=O)[O-])C[C@H]21 (calculated, gas phase, atoms numbered as in the SMILES, hydrogens last, from a machine-learned potential, ±0.004 eV)

| conformer | shape | relative energy (eV) |
| --- | --- | --- |
| 1 | C1-O2-C3-C4 154°; C12-C14-N15-O16 -63° | 0.000 |
| 2 | C1-O2-C3-C4 153°; C12-C14-N15-O16 118° | 0.001 |
| 3 | C1-O2-C3-C4 -81°; C12-C14-N15-O16 -63° | 0.037 |
| 4 | C1-O2-C3-C4 -81°; C12-C14-N15-O16 116° | 0.039 |
| 5 | C1-O2-C3-C4 -82°; C12-C14-N15-O16 116° | 0.064 |